## Calculated enthalpies of isomers of C8H10O4 (isolated molecules, 298.15 K, machine-learned potential, ±2 kJ/mol)

isomer	relative enthalpy (kJ/mol)
C=C/C=C/C(=O)OCC(=O)OC	71.9
C#CC[C@H](CCC(=O)O)C(=O)O	50.4
O=C(O)C(=O)CCC(=O)C1CC1	46.3
C=C(C)C(=O)CCC(=O)C(=O)O	16.4
CC(=O)C/C=C/C(=O)CC(=O)O	9.6
CC(=O)CCC(=O)/C=C/C(=O)O	0.0